## Calculated conformers (isolated molecules, atoms numbered as in the SMILES, hydrogens last, ±0.4 kJ/mol)

### c1ncc(Oc2cc3nncnc3cn2)cn1

conformer	shape	energy above the lowest (kJ/mol)
1	C3-C4-O5-C6 59°; C4-O5-C6-C7 -169°	0.0
2	C3-C4-O5-C6 -66°; C4-O5-C6-C7 170°	0.1
3	C3-C4-O5-C6 -92°; C4-O5-C6-C7 -180°	0.6
4	C3-C4-O5-C6 -180°; C4-O5-C6-C7 179°	9.9

### COc1ccc(CSCC(C)C)cc1

conformer	shape	energy above the lowest (kJ/mol)
1	C1-O2-C3-C4 -1°; C5-C6-C7-S8 -114°; C6-C7-S8-C9 54°; C7-S8-C9-C10 68°; S8-C9-C10-C11 66°	0.0
2	C1-O2-C3-C4 1°; C5-C6-C7-S8 65°; C6-C7-S8-C9 54°; C7-S8-C9-C10 67°; S8-C9-C10-C11 65°	0.6
3	C1-O2-C3-C4 -180°; C5-C6-C7-S8 -69°; C6-C7-S8-C9 -58°; C7-S8-C9-C10 92°; S8-C9-C10-C11 65°	1.5
4	C1-O2-C3-C4 -1°; C5-C6-C7-S8 110°; C6-C7-S8-C9 -61°; C7-S8-C9-C10 -178°; S8-C9-C10-C11 173°	4.4
5	C1-O2-C3-C4 1°; C5-C6-C7-S8 117°; C6-C7-S8-C9 -56°; C7-S8-C9-C10 -96°; S8-C9-C10-C11 -175°	4.5

### Cc1c(/C=N\O)cc(NC(=O)c2[nH]cnc2Cl)c(N)c1C(=O)O

conformer	shape	energy above the lowest (kJ/mol)
1	C2-C3-C4-N5 -143°; C4-N5-O6-H28 176°; C7-C8-N9-C10 -131°; C8-N9-C10-O11 -8°; N9-C10-C12-N13 179°; hydrogen bond N19-H···O11 1.92 Å; hydrogen bond N19-H···O22 1.92 Å	0.0
2	C2-C3-C4-N5 133°; C4-N5-O6-H28 -178°; C7-C8-N9-C10 -36°; C8-N9-C10-O11 -3°; N9-C10-C12-N13 -179°; hydrogen bond N19-H···O22 1.91 Å	1.8
3	C2-C3-C4-N5 -59°; C4-N5-O6-H28 -179°; C7-C8-N9-C10 129°; C8-N9-C10-O11 7°; N9-C10-C12-N13 -178°; hydrogen bond N19-H···O11 1.93 Å	6.7
4	C2-C3-C4-N5 62°; C4-N5-O6-H28 178°; C7-C8-N9-C10 26°; C8-N9-C10-O11 2°; N9-C10-C12-N13 177°	9.5
5	C2-C3-C4-N5 -144°; C4-N5-O6-H28 177°; C7-C8-N9-C10 37°; C8-N9-C10-O11 2°; N9-C10-C12-N13 177°	9.6

### C[S@@](=O)[C@@H](C(=O)O)c1ccccc1

conformer	shape	energy above the lowest (kJ/mol)
1	C1-S2-C4-C5 -59°; S2-C4-C5-O6 143°; C4-C5-O7-H18 9°; S2-C4-C8-C9 81°; hydrogen bond O7-H···O3 1.68 Å	0.0
2	C1-S2-C4-C5 -169°; S2-C4-C5-O6 -142°; C4-C5-O7-H18 -9°; S2-C4-C8-C9 -69°; hydrogen bond O7-H···O3 1.75 Å	8.8
3	C1-S2-C4-C5 -68°; S2-C4-C5-O6 75°; C4-C5-O7-H18 176°; S2-C4-C8-C9 77°	9.2
4	C1-S2-C4-C5 57°; S2-C4-C5-O6 46°; C4-C5-O7-H18 -178°; S2-C4-C8-C9 100°	12.7
5	C1-S2-C4-C5 -52°; S2-C4-C5-O6 131°; C4-C5-O7-H18 13°; S2-C4-C8-C9 3°; hydrogen bond O7-H···O3 1.71 Å	13.1